**Conformers (calculated, isolated molecules, atoms numbered as in the SMILES, hydrogens last, ±0.1 kcal/mol)**

NS(=O)(=O)[C@@H]1OCN[C@@H]2CCN[C@H]12:

conformer	shape	ΔE (kcal/mol)
1	H14-N1-S2-O3 164°; N1-S2-C5-O6 45°; S2 on C5 equatorial; C10 on C9 equatorial; N12 on C13 axial; hydrogen bond N1-H···N12 2.21 Å	0.00
2	H14-N1-S2-O3 164°; N1-S2-C5-O6 47°; S2 on C5 equatorial; C10 on C9 equatorial; N12 on C13 axial; hydrogen bond N1-H···N12 2.15 Å	2.88
3	H14-N1-S2-O3 175°; N1-S2-C5-O6 -47°; S2 on C5 equatorial; C10 on C9 equatorial; N12 on C13 axial	3.08
4	H14-N1-S2-O3 -21°; N1-S2-C5-O6 57°; S2 on C5 equatorial; C10 on C9 equatorial; N12 on C13 axial	3.69
5	H14-N1-S2-O3 -13°; N1-S2-C5-O6 -57°; S2 on C5 equatorial; C10 on C9 equatorial; N12 on C13 axial	3.77

NS(=O)(=O)[C@@H]1OCN[C@H]2CCN[C@@H]21:

conformer	shape	ΔE (kcal/mol)
1	H14-N1-S2-O3 176°; N1-S2-C5-O6 -56°; S2 on C5 axial; C10 on C9 equatorial; N12 on C13 equatorial; hydrogen bond N12-H···O4 2.28 Å	0.00
2	H14-N1-S2-O3 -167°; N1-S2-C5-O6 -158°; S2 on C5 axial; C10 on C9 equatorial; N12 on C13 equatorial	1.90
3	H14-N1-S2-O3 176°; N1-S2-C5-O6 71°; hydrogen bond N1-H···N12 2.21 Å	4.07
4	H14-N1-S2-O3 -169°; N1-S2-C5-O6 -170°; hydrogen bond N1-H···N12 2.22 Å; hydrogen bond N12-H···O3 2.19 Å	5.64
5	H14-N1-S2-O3 172°; N1-S2-C5-O6 -47°	5.99

NS(=O)(=O)[C@@H]1OCN[C@H]2CCN[C@H]21:

conformer	shape	ΔE (kcal/mol)
1	H14-N1-S2-O3 42°; N1-S2-C5-O6 -51°	0.00
2	H14-N1-S2-O3 -54°; N1-S2-C5-O6 -51°; S2 on C5 axial; C10 on C9 equatorial; N12 on C13 axial	0.82
3	H14-N1-S2-O3 -117°; N1-S2-C5-O6 59°; S2 on C5 equatorial; C10 on C9 axial; N12 on C13 equatorial; hydrogen bond N12-H···O4 2.26 Å	2.04
4	H14-N1-S2-O3 173°; N1-S2-C5-O6 -51°	2.12
5	H14-N1-S2-O3 -130°; N1-S2-C5-O6 -164°; S2 on C5 axial; C10 on C9 equatorial; N12 on C13 axial	2.54